Enthalpies of isomers, computed (gas phase, 298.15 K)

C8H14O3S (±0.2 kcal/mol)

isomer                             relative enthalpy (kcal/mol)
CS(=O)(=O)[C@@H]1CCC[C@H](C=O)C1   0.8
CS(=O)(=O)[C@@H]1CCC[C@@H](C=O)C1  0.0

C13H26N4O (±0.3 kcal/mol)

isomer                                        relative enthalpy (kcal/mol)
CO[C@@H]1CC[C@@]1(N)CN[C@@]12CCNC[C@H]1NCC2   4.7
CO[C@@H]1CC[C@@]1(N)CN[C@@]12CCNC[C@@H]1NCC2  1.7
CO[C@@H]1CC[C@@]1(N)CN[C@]12CCNC[C@H]1NCC2    1.3
CO[C@@H]1CC[C@]1(N)CN[C@@]12CCNC[C@@H]1NCC2   0.0

C14H16N6O3 (±1 kcal/mol)

isomer                                                    relative enthalpy (kcal/mol)
NC(=O)[C@@H]1C[C@@H](C[C@H](/C=N/c2ccon2)/N=C/c2cnoc2)N1  87.4
COc1cccc(CCc2nc(CO)n(Cc3nnno3)n2)c1                       48.0
O=C(N[C@@H](O)N1CC[C@H](/C=N\O)C1)c1ccc2ncnnc2c1          42.7
CC(C)(C)[C@@]1(C#N)c2nc(O)cnc2CC[C@@H]1Oc1nnno1           39.7
CC(C)(C/C=N/O)c1ccc(NC(=O)c2nnn[nH]2)c(C=O)c1             39.1
CCN(C)c1cc([N+](=O)[O-])ccc1NC(=O)Nc1cnccn1               38.8
NC(=O)[C@@H]1NCC[C@H](C(=O)Oc2cc3cnncc3cn2)CN1            1.2
COC(=O)c1cncc(C(C)(C)CC(=O)Nc2cncnn2)n1                   0.0

C8H12O3 (±0.2 kcal/mol)

isomer                           relative enthalpy (kcal/mol)
CC[C@@H]1C[C@H](C(C)=O)C(=O)O1   0.5
CC[C@@H]1C[C@@H](C(C)=O)C(=O)O1  0.0